## Conformers (calculated, gas phase, atoms numbered as in the SMILES, hydrogens last, ±0.4 kJ/mol)

### O=C(CO)CC(=O)c1ccc(Cl)cc1

conformer: shape, energy above the lowest (kJ/mol)
1: O1-C2-C3-O4 4°; C2-C3-O4-H17 -5°; O1-C2-C5-C6 -98°; C2-C5-C6-O7 -94°; C5-C6-C8-C9 171°; hydrogen bond O4-H···O1 2.06 Å, 0.00
2: O1-C2-C3-O4 -5°; C2-C3-O4-H17 5°; O1-C2-C5-C6 94°; C2-C5-C6-O7 93°; C5-C6-C8-C9 9°; hydrogen bond O4-H···O1 2.06 Å, 0.07
3: O1-C2-C3-O4 -169°; C2-C3-O4-H17 -65°; O1-C2-C5-C6 -105°; C2-C5-C6-O7 -80°; C5-C6-C8-C9 165°; hydrogen bond O4-H···O7 1.97 Å, 0.43
4: O1-C2-C3-O4 176°; C2-C3-O4-H17 -68°; O1-C2-C5-C6 -107°; C2-C5-C6-O7 -21°; C5-C6-C8-C9 -174°; hydrogen bond O4-H···O7 2.06 Å, 3.81

### O=C(CO)CC(=O)c1ccco1

1: O1-C2-C3-O4 -175°; C2-C3-O4-H15 -65°; O1-C2-C5-C6 -106°; C2-C5-C6-O7 -51°; C5-C6-C8-C9 179°; hydrogen bond O4-H···O7 1.94 Å, 0.00
2: O1-C2-C3-O4 4°; C2-C3-O4-H15 -4°; O1-C2-C5-C6 27°; C2-C5-C6-O7 -117°; C5-C6-C8-C9 -176°; hydrogen bond O4-H···O1 2.04 Å, 1.90
3: O1-C2-C3-O4 -164°; C2-C3-O4-H15 -68°; O1-C2-C5-C6 -110°; C2-C5-C6-O7 -73°; C5-C6-C8-C9 -5°; hydrogen bond O4-H···O7 1.95 Å, 2.05
4: O1-C2-C3-O4 3°; C2-C3-O4-H15 -4°; O1-C2-C5-C6 -94°; C2-C5-C6-O7 -76°; C5-C6-C8-C9 -177°; hydrogen bond O4-H···O1 2.06 Å, 2.05
5: O1-C2-C3-O4 5°; C2-C3-O4-H15 -5°; O1-C2-C5-C6 -99°; C2-C5-C6-O7 -99°; C5-C6-C8-C9 -4°; hydrogen bond O4-H···O1 2.06 Å, 2.67

### O=C(Cl)CC(=O)C1CC1

1: O1-C2-C4-C5 -109°; C2-C4-C5-O6 -132°; C4-C5-C7-C8 -142°, 0.00
2: O1-C2-C4-C5 -1°; C2-C4-C5-O6 -117°; C4-C5-C7-C8 144°, 0.67
3: O1-C2-C4-C5 -98°; C2-C4-C5-O6 6°; C4-C5-C7-C8 147°, 0.93

### O=C(Cl)CC(=O)CF

1: O1-C2-C4-C5 6°; C2-C4-C5-O6 -116°; C4-C5-C7-F8 13°, 0.00
2: O1-C2-C4-C5 101°; C2-C4-C5-O6 -6°; C4-C5-C7-F8 -1°, 3.74
3: O1-C2-C4-C5 -142°; C2-C4-C5-O6 -129°; C4-C5-C7-F8 2°, 3.99
4: O1-C2-C4-C5 -6°; C2-C4-C5-O6 -107°; C4-C5-C7-F8 179°, 11.92

### O=C(Cl)CC(=O)CO

1: O1-C2-C4-C5 4°; C2-C4-C5-O6 102°; C4-C5-C7-O8 179°; C5-C7-O8-H13 0°; hydrogen bond O8-H···O6 2.05 Å, 0.00
2: O1-C2-C4-C5 108°; C2-C4-C5-O6 -24°; C4-C5-C7-O8 174°; C5-C7-O8-H13 6°; hydrogen bond O8-H···O6 2.07 Å, 0.46
3: O1-C2-C4-C5 -107°; C2-C4-C5-O6 -143°; C4-C5-C7-O8 175°; C5-C7-O8-H13 4°; hydrogen bond O8-H···O6 2.06 Å, 1.10
4: O1-C2-C4-C5 -13°; C2-C4-C5-O6 -111°; C4-C5-C7-O8 -3°; C5-C7-O8-H13 -78°; hydrogen bond O8-H···O1 2.24 Å, 1.78
5: O1-C2-C4-C5 11°; C2-C4-C5-O6 -121°; C4-C5-C7-O8 19°; C5-C7-O8-H13 -158°, 4.50

### O=C(Cl)CC(=O)Oc1ccccc1

1: O1-C2-C4-C5 1°; C2-C4-C5-O6 -99°; C4-C5-O7-C8 -172°; C5-O7-C8-C9 -110°, 0.00
2: O1-C2-C4-C5 123°; C2-C4-C5-O6 135°; C4-C5-O7-C8 177°; C5-O7-C8-C9 -71°, 0.95
3: O1-C2-C4-C5 -122°; C2-C4-C5-O6 -139°; C4-C5-O7-C8 -178°; C5-O7-C8-C9 -66°, 1.17
4: O1-C2-C4-C5 -105°; C2-C4-C5-O6 11°; C4-C5-O7-C8 -177°; C5-O7-C8-C9 -127°, 3.56